## Interaction energies (computed, isolated molecules, molecules kept rigid in the shapes that they have in contact, zero with the same shapes far apart, ±0.4 kJ/mol)

### N and S, N···S

{"distance_angstrom": 3.18, "interaction_energy_kj_per_mol": -7.0}
{"distance_angstrom": 3.38, "interaction_energy_kj_per_mol": -13.2}
{"distance_angstrom": 3.58, "interaction_energy_kj_per_mol": -14.7}
{"distance_angstrom": 3.78, "interaction_energy_kj_per_mol": -13.9}
{"distance_angstrom": 3.98, "interaction_energy_kj_per_mol": -12.2}
{"distance_angstrom": 4.28, "interaction_energy_kj_per_mol": -9.5}
{"distance_angstrom": 4.58, "interaction_energy_kj_per_mol": -7.1}
{"distance_angstrom": 5.08, "interaction_energy_kj_per_mol": -4.4}
{"distance_angstrom": 5.58, "interaction_energy_kj_per_mol": -2.8}
{"distance_angstrom": 6.58, "interaction_energy_kj_per_mol": -1.3}
{"distance_angstrom": 7.58, "interaction_energy_kj_per_mol": -0.6}
{"distance_angstrom": 9.58, "interaction_energy_kj_per_mol": -0.3}

### NC/C=N/O and CNC, H···N

{"distance_angstrom": 1.39, "interaction_energy_kj_per_mol": -11.6}
{"distance_angstrom": 1.59, "interaction_energy_kj_per_mol": -39.1}
{"distance_angstrom": 1.79, "interaction_energy_kj_per_mol": -45.0}
{"distance_angstrom": 1.99, "interaction_energy_kj_per_mol": -41.9}
{"distance_angstrom": 2.19, "interaction_energy_kj_per_mol": -35.8}
{"distance_angstrom": 2.49, "interaction_energy_kj_per_mol": -26.3}
{"distance_angstrom": 2.79, "interaction_energy_kj_per_mol": -18.6}
{"distance_angstrom": 3.29, "interaction_energy_kj_per_mol": -10.3}
{"distance_angstrom": 3.79, "interaction_energy_kj_per_mol": -5.9}
{"distance_angstrom": 4.79, "interaction_energy_kj_per_mol": -2.2}
{"distance_angstrom": 5.79, "interaction_energy_kj_per_mol": -0.9}
{"distance_angstrom": 7.79, "interaction_energy_kj_per_mol": -0.2}

### NC(N)=[NH2+] and C=O, H···O

{"distance_angstrom": 1.59, "interaction_energy_kj_per_mol": -55.3}
{"distance_angstrom": 1.79, "interaction_energy_kj_per_mol": -71.9}
{"distance_angstrom": 1.99, "interaction_energy_kj_per_mol": -75.7}
{"distance_angstrom": 2.19, "interaction_energy_kj_per_mol": -73.4}
{"distance_angstrom": 2.39, "interaction_energy_kj_per_mol": -68.4}
{"distance_angstrom": 2.69, "interaction_energy_kj_per_mol": -59.5}
{"distance_angstrom": 2.99, "interaction_energy_kj_per_mol": -50.8}
{"distance_angstrom": 3.49, "interaction_energy_kj_per_mol": -38.8}
{"distance_angstrom": 3.99, "interaction_energy_kj_per_mol": -30.2}
{"distance_angstrom": 4.99, "interaction_energy_kj_per_mol": -19.6}
{"distance_angstrom": 5.99, "interaction_energy_kj_per_mol": -13.7}
{"distance_angstrom": 7.99, "interaction_energy_kj_per_mol": -7.7}

### [C-]#N and N, N···H

{"distance_angstrom": 1.65, "interaction_energy_kj_per_mol": -21.3}
{"distance_angstrom": 1.85, "interaction_energy_kj_per_mol": -34.4}
{"distance_angstrom": 2.05, "interaction_energy_kj_per_mol": -37.3}
{"distance_angstrom": 2.25, "interaction_energy_kj_per_mol": -35.7}
{"distance_angstrom": 2.45, "interaction_energy_kj_per_mol": -32.3}
{"distance_angstrom": 2.75, "interaction_energy_kj_per_mol": -26.7}
{"distance_angstrom": 3.05, "interaction_energy_kj_per_mol": -21.7}
{"distance_angstrom": 3.55, "interaction_energy_kj_per_mol": -15.6}
{"distance_angstrom": 4.05, "interaction_energy_kj_per_mol": -11.6}
{"distance_angstrom": 5.05, "interaction_energy_kj_per_mol": -7.1}
{"distance_angstrom": 6.05, "interaction_energy_kj_per_mol": -4.9}
{"distance_angstrom": 8.05, "interaction_energy_kj_per_mol": -2.8}

### OCCSCBr and O=c1cc[nH]c(=O)[nH]1, Br···H

{"distance_angstrom": 2.19, "interaction_energy_kj_per_mol": -20.0}
{"distance_angstrom": 2.39, "interaction_energy_kj_per_mol": -43.6}
{"distance_angstrom": 2.59, "interaction_energy_kj_per_mol": -49.0}
{"distance_angstrom": 2.79, "interaction_energy_kj_per_mol": -45.8}
{"distance_angstrom": 2.99, "interaction_energy_kj_per_mol": -38.9}
{"distance_angstrom": 3.29, "interaction_energy_kj_per_mol": -27.6}
{"distance_angstrom": 3.59, "interaction_energy_kj_per_mol": -17.8}
{"distance_angstrom": 4.09, "interaction_energy_kj_per_mol": -7.0}
{"distance_angstrom": 4.59, "interaction_energy_kj_per_mol": -1.7}
{"distance_angstrom": 5.59, "interaction_energy_kj_per_mol": 1.2}
{"distance_angstrom": 6.59, "interaction_energy_kj_per_mol": 1.0}
{"distance_angstrom": 8.59, "interaction_energy_kj_per_mol": 0.1}

### N=C[N+](=O)[O-] and NC=O, N···H

{"distance_angstrom": 1.72, "interaction_energy_kj_per_mol": -14.4}
{"distance_angstrom": 1.92, "interaction_energy_kj_per_mol": -32.4}
{"distance_angstrom": 2.12, "interaction_energy_kj_per_mol": -36.5}
{"distance_angstrom": 2.32, "interaction_energy_kj_per_mol": -34.3}
{"distance_angstrom": 2.52, "interaction_energy_kj_per_mol": -29.9}
{"distance_angstrom": 2.82, "interaction_energy_kj_per_mol": -22.8}
{"distance_angstrom": 3.12, "interaction_energy_kj_per_mol": -16.9}
{"distance_angstrom": 3.62, "interaction_energy_kj_per_mol": -10.3}
{"distance_angstrom": 4.12, "interaction_energy_kj_per_mol": -6.5}
{"distance_angstrom": 5.12, "interaction_energy_kj_per_mol": -3.0}
{"distance_angstrom": 6.12, "interaction_energy_kj_per_mol": -1.6}
{"distance_angstrom": 8.12, "interaction_energy_kj_per_mol": -0.6}